Computed heats of reaction (gas phase, 298.15 K, machine-learned potential, ±3 kJ/mol):

reaction,type,heat of reaction (kJ/mol),ΔG (kJ/mol)
N#CC1CCCC1OP(=O)(O)O + O -> N#CC1CCCC1O + O=P(O)(O)O,hydrolysis of the phosphate,16,9
N#CC1CCCC1OP(=O)(O)O + O -> NC(=O)C1CCCC1OP(=O)(O)O,addition of water to the C≡N bond,-86,-35